Enthalpies of homolysis (computed, gas phase, 298.15 K, machine-learned potential, ±2 kJ/mol):

C[Si](C)(C)C1CNCO1

bond  radicals formed                               enthalpy of homolysis (kJ/mol)
C-Si  methyl radical ([CH3]) + C[Si](C)C1CNCO1      387
C-Si  C[Si](C)C + [CH]1CNCO1                        345
C-H   [CH2][Si](C)(C)C1CNCO1 + hydrogen atom ([H])  423
C-H   C[Si](C)(C)[C]1CNCO1 + hydrogen atom ([H])    363
C-H   C[Si](C)(C)C1[CH]NCO1 + hydrogen atom ([H])   393
N-H   C[Si](C)(C)C1C[N]CO1 + hydrogen atom ([H])    386
C-H   C[Si](C)(C)C1CN[CH]O1 + hydrogen atom ([H])   394

C[Si](C)(C)C1COCCC1N

bond  radicals formed                                 enthalpy of homolysis (kJ/mol)
C-Si  methyl radical ([CH3]) + C[Si](C)C1COCCC1N      388
C-Si  C[Si](C)C + NC1[CH]COCC1                        377
C-N   C[Si](C)(C)C1[CH]CCOC1 + amino radical ([NH2])  362
C-H   [CH2][Si](C)(C)C1COCCC1N + hydrogen atom ([H])  423
C-H   C[Si](C)(C)[C]1COCCC1N + hydrogen atom ([H])    403
C-H   C[Si](C)(C)C1[CH]OCCC1N + hydrogen atom ([H])   403
C-H   C[Si](C)(C)C1CO[CH]CC1N + hydrogen atom ([H])   401
C-H   C[Si](C)(C)C1COC[CH]C1N + hydrogen atom ([H])   424
C-H   C[Si](C)(C)C1COCC[C]1N + hydrogen atom ([H])    386
N-H   C[Si](C)(C)C1COCCC1[NH] + hydrogen atom ([H])   422